Computed geometry (isolated molecules, Å, at the energy minimum):

CN(C)[C@H]1C[C@H](C#N)CC[C@H]1COCN, C11H21N3O:

Rotational constants (GHz): 1.103, 0.310, 0.272

36
CN(C)[C@H]1C[C@H](C#N)CC[C@H]1COCN C11H21N3O
C 1.1388 -0.9043 2.4337
H 1.0613 2.2975 -1.2687
C 0.4219 1.4072 -1.2130
H -0.9753 -1.3781 2.3654
H 3.1064 -0.0289 2.2819
C 0.4757 0.8660 0.2007
O -0.9059 1.7523 -1.5441
N -0.1896 -1.5126 -0.2911
H 2.2428 -0.3279 -0.0286
C -0.3086 -0.5851 2.0340
H -1.4978 0.0088 0.3697
H 1.4701 -1.8068 1.9166
C -0.9107 -1.4449 -1.5602
H -1.6625 -2.7947 0.5794
H -0.3972 -3.5728 -0.3791
C 2.0777 0.2381 2.0409
H -0.3512 3.1985 -2.8984
H -0.7284 -0.5130 -2.0777
H 0.8278 0.6784 -1.9265
H 1.8244 1.1231 2.6296
C 1.2170 -1.1732 3.8714
C -0.9917 2.3130 -2.8500
H 2.5693 1.3741 0.2854
C -0.4606 -0.3185 0.5329
C 1.9235 0.5369 0.5574
H -0.6155 0.3189 2.5639
H -0.0237 -2.9857 1.2303
C -0.5907 -2.7698 0.3301
H -2.9328 1.8694 -3.1587
H -2.6856 3.3537 -2.5248
H 0.1414 1.6849 0.8484
H -0.6257 1.5813 -3.5777
H -1.9976 -1.5281 -1.4055
N 1.2709 -1.3647 5.0109
N -2.3262 2.6768 -3.1828
H -0.5916 -2.2699 -2.1954

CN(C)[C@H]1C[C@H](C#N)CC[C@@H]1COCN, C11H21N3O:

Rotational constants (GHz): 0.741, 0.370, 0.289

36
CN(C)[C@H]1C[C@H](C#N)CC[C@@H]1COCN C11H21N3O
O 2.1973 0.2695 -1.5542
H -1.9528 -2.8282 -1.3152
C -0.5894 0.5724 2.7806
H 0.9146 -1.0503 0.2981
C -1.5132 -2.3173 -0.4594
H -0.7544 0.2580 3.8122
H -0.8738 -1.4103 2.0483
H -3.6819 -0.8901 0.2866
H 0.3873 1.2716 -1.5945
H 2.1443 1.5612 -3.1545
H 4.3165 -0.3631 -2.8967
N -1.6709 2.9495 2.5105
C 0.7963 0.2788 -1.3573
N -1.7322 -0.8903 -0.6030
C 0.5044 -0.0554 0.0919
H 2.2612 0.9318 0.8377
H -2.3446 -0.4401 2.0262
H -1.3629 0.9574 0.1943
H 4.3973 1.2219 -2.5178
C -3.1514 -0.5918 -0.6298
C -1.0040 -0.0647 0.3600
H 1.3880 1.3752 3.1371
H -0.4477 -2.5403 -0.4478
C 2.5315 0.5691 -2.9032
H 0.3122 -0.4422 -2.0211
C 1.1897 0.9405 1.0283
H 2.0567 -0.1652 -3.5607
H -3.6111 -1.1213 -1.4637
H 1.3366 -0.3406 2.7522
N 3.9398 0.5483 -3.1158
H -3.2988 0.4768 -0.7788
H -1.9659 -2.7394 0.4495
C 0.9154 0.6336 2.4934
C -1.1942 1.9039 2.6441
C -1.2726 -0.4177 1.8288
H 0.8328 1.9488 0.7937